## Deprotonation enthalpies of N#Cc1cccc(NC(=O)CF)c1, calculated (isolated molecules, 298.15 K, from a machine-learned potential, ±2 kJ/mol)

ion formed: atom; deprotonation enthalpy (kJ/mol)
N#Cc1cccc([N-]C(=O)CF)c1: N; 1402
N#Cc1cccc(NC(=O)[CH-]F)c1: C; 1498